**Deprotonation enthalpies (computed, gas phase, 298.15 K, ±0.5 kcal/mol)**

**CC(CCC(N)=O)OS(C)(=O)=O**

| ion formed | atom | deprotonation enthalpy (kcal/mol) |
| --- | --- | --- |
| [CH2-]S(=O)(=O)OC(C)CCC(N)=O | C | 353.2 |
| CC(CCC([NH-])=O)OS(C)(=O)=O | N | 353.3 |
| CC(C[CH-]C(N)=O)OS(C)(=O)=O | C | 362.5 |

**CC(CCC(N)=O)S(C)(=O)=O**

| ion formed | atom | deprotonation enthalpy (kcal/mol) |
| --- | --- | --- |
| CC(CCC([NH-])=O)S(C)(=O)=O | N | 353.6 |
| [CH2-]S(=O)(=O)C(C)CCC(N)=O | C | 356.5 |
| C[C-](CCC(N)=O)S(C)(=O)=O | C | 359.3 |
| CC(C[CH-]C(N)=O)S(C)(=O)=O | C | 360.6 |

**CC(CCC1CC1)C(=O)O**

| ion formed | atom | deprotonation enthalpy (kcal/mol) |
| --- | --- | --- |
| CC(CCC1CC1)C(=O)[O-] | O | 342.8 |
| C[C-](CCC1CC1)C(=O)O | C | 368.3 |

**CC(CCC1CC1)C(N)=O**

| ion formed | atom | deprotonation enthalpy (kcal/mol) |
| --- | --- | --- |
| CC(CCC1CC1)C([NH-])=O | N | 357.1 |
| C[C-](CCC1CC1)C(N)=O | C | 375.8 |

**CC(CCC1CC1)OP(=O)(O)O**

| ion formed | atom | deprotonation enthalpy (kcal/mol) |
| --- | --- | --- |
| CC(CCC1CC1)OP(=O)([O-])O | O | 326.6 |

**CC(CCC1CC1)OS(C)(=O)=O**

| ion formed | atom | deprotonation enthalpy (kcal/mol) |
| --- | --- | --- |
| [CH2-]S(=O)(=O)OC(C)CCC1CC1 | C | 362.9 |

**CC(CCC1CC1)S(C)(=O)=O**

| ion formed | atom | deprotonation enthalpy (kcal/mol) |
| --- | --- | --- |
| [CH2-]S(=O)(=O)C(C)CCC1CC1 | C | 364.5 |
| C[C-](CCC1CC1)S(C)(=O)=O | C | 368.9 |

**CC(CCC1CC1)[N+](=O)[O-]**

| ion formed | atom | deprotonation enthalpy (kcal/mol) |
| --- | --- | --- |
| C[C-](CCC1CC1)[N+](=O)[O-] | C | 355.5 |

**CC(CCC=O)C(C)(C)C**

| ion formed | atom | deprotonation enthalpy (kcal/mol) |
| --- | --- | --- |
| CC(C[CH-]C=O)C(C)(C)C | C | 361.5 |